## Isomers, calculated (gas phase, 298.15 K)

### C5H7N3S (±0.018 eV)

isomer: ΔH relative to the lowest isomer listed (eV)
- C=CNCc1nncs1: 1.699
- C1CNc2snnc2C1: 1.134
- C=CNC(=S)NCC#N: 1.084
- CSc1cnc(N)cn1: 0.303
- CSc1cnc(N)nc1: 0.000

### C7H8N2 (±0.008 eV)

- N#CC[C@@H]1CC[C@@H]1C#N: 0.051
- N#CC[C@@H]1CC[C@H]1C#N: 0.000

### C13H12O2 (±0.011 eV)

- O/C(=C/c1ccccc1)Cc1ccco1: 0.080
- O/C(=C\c1ccccc1)Cc1ccco1: 0.000